# Computed isomers (isolated molecules, 298.15 K, ±0.009 eV)

## C3H5BrN2O

{"isomer": "N/C=N\\C(=O)CBr", "enthalpy_above_the_lowest_of_these_ev": 0.000}
{"isomer": "N/C=N/C(=O)CBr", "enthalpy_above_the_lowest_of_these_ev": 0.042}

## C3H6BBrO3

{"isomer": "OB(O)/C=C(\\O)CBr", "enthalpy_above_the_lowest_of_these_ev": 0.000}
{"isomer": "OB(O)/C=C(/O)CBr", "enthalpy_above_the_lowest_of_these_ev": 0.159}

## C9H13N

{"isomer": "N[C@H]1C=C[C@H](C2CC2)C=C1", "enthalpy_above_the_lowest_of_these_ev": 0.000}
{"isomer": "N[C@H]1C=C[C@@H](C2CC2)C=C1", "enthalpy_above_the_lowest_of_these_ev": 0.003}

## C10H16S2

{"isomer": "C1CS[C@@H]2C[C@@H]3SCC[C@@H]3[C@H]2C1", "enthalpy_above_the_lowest_of_these_ev": 0.000}
{"isomer": "C1CS[C@@H]2C[C@@H]3SCC[C@H]3[C@@H]2C1", "enthalpy_above_the_lowest_of_these_ev": 0.448}
{"isomer": "C1CS[C@@H]2C[C@H]3SCC[C@@H]3[C@@H]2C1", "enthalpy_above_the_lowest_of_these_ev": 0.516}
{"isomer": "C1CS[C@@H]2C[C@@H]3SCC[C@H]3[C@H]2C1", "enthalpy_above_the_lowest_of_these_ev": 0.647}

## C7H10N4O3

{"isomer": "[N-]=[N+]=NC(=O)[C@@H]1CCC[C@@H]([N+](=O)[O-])C1", "enthalpy_above_the_lowest_of_these_ev": 0.000}
{"isomer": "[N-]=[N+]=NC(=O)[C@@H]1CCC[C@H]([N+](=O)[O-])C1", "enthalpy_above_the_lowest_of_these_ev": 0.013}

## C12H13Br

{"isomer": "Brc1cccc(/C=C/CC2CC2)c1", "enthalpy_above_the_lowest_of_these_ev": 0.000}
{"isomer": "Brc1cccc(/C=C\\CC2CC2)c1", "enthalpy_above_the_lowest_of_these_ev": 0.087}